Enthalpies of homolysis of O=CC1COC(=O)C1, calculated (gas phase, 298.15 K, machine-learned potential, ±0.5 kcal/mol)

bond  radicals formed          enthalpy of homolysis (kcal/mol)
C-H   O=CC1[CH]OC(=O)C1 + [H]  96.8
C-H   O=CC1[CH]C(=O)OC1 + [H]  95.7
C-H   O=[C]C1COC(=O)C1 + [H]   90.1
C-H   O=C[C]1COC(=O)C1 + [H]   88.3
C-C   [CH]=O + O=C1C[CH]CO1    80.0